Conformers (calculated, isolated molecules, atoms numbered as in the SMILES, hydrogens last, ±0.1 kcal/mol)

OB(O)[C@@]12NCC[C@@H]1CC[C@@H]2O[C@@H]1C[C@@H]2CCS[C@H]2CS1

conformer,shape,energy above the lowest (kcal/mol)
1,H22-O1-B2-O3 -179°; O1-B2-O3-H23 1°; O1-B2-C4-N5 -7°; C10-C11-O12-C13 61°; C11-O12-C13-C14 -171°; O12 on C13 equatorial; C16 on C15 equatorial; S18 on C19 equatorial; hydrogen bond O1-H···N5 2.08 Å; hydrogen bond N5-H···O12 2.24 Å,0.00
2,H22-O1-B2-O3 0°; O1-B2-O3-H23 -179°; O1-B2-C4-N5 -174°; C10-C11-O12-C13 86°; C11-O12-C13-C14 -159°; O12 on C13 equatorial; C16 on C15 equatorial; S18 on C19 equatorial; hydrogen bond O3-H···N5 2.03 Å; hydrogen bond N5-H···O12 2.10 Å,0.16
3,H22-O1-B2-O3 -1°; O1-B2-O3-H23 -177°; O1-B2-C4-N5 -170°; C10-C11-O12-C13 162°; C11-O12-C13-C14 -114°; O12 on C13 equatorial; C16 on C15 equatorial; S18 on C19 equatorial; hydrogen bond O3-H···N5 2.12 Å,1.53
4,H22-O1-B2-O3 -179°; O1-B2-O3-H23 -3°; O1-B2-C4-N5 84°; C10-C11-O12-C13 60°; C11-O12-C13-C14 -171°; O12 on C13 equatorial; C16 on C15 equatorial; S18 on C19 equatorial; hydrogen bond O1-H···O12 2.13 Å,3.23
5,H22-O1-B2-O3 -179°; O1-B2-O3-H23 0°; O1-B2-C4-N5 84°; C10-C11-O12-C13 58°; C11-O12-C13-C14 -172°; O12 on C13 equatorial; C16 on C15 equatorial; S18 on C19 equatorial; hydrogen bond O1-H···O12 2.00 Å,4.08

OB(O)[C@@]12NCC[C@@H]1CC[C@@H]2O[C@H]1C[C@@H]2CCS[C@H]2CS1

conformer,shape,energy above the lowest (kcal/mol)
1,H22-O1-B2-O3 -180°; O1-B2-O3-H23 0°; O1-B2-C4-N5 10°; C10-C11-O12-C13 112°; C11-O12-C13-C14 169°; O12 on C13 axial; C16 on C15 equatorial; S18 on C19 equatorial; hydrogen bond O1-H···N5 2.05 Å; hydrogen bond N5-H···O12 2.08 Å,0.00
2,H22-O1-B2-O3 1°; O1-B2-O3-H23 -179°; O1-B2-C4-N5 -171°; C10-C11-O12-C13 123°; C11-O12-C13-C14 170°; O12 on C13 axial; C16 on C15 equatorial; S18 on C19 equatorial; hydrogen bond O3-H···N5 2.06 Å; hydrogen bond N5-H···O12 2.10 Å,0.05
3,H22-O1-B2-O3 178°; O1-B2-O3-H23 170°; O1-B2-C4-N5 -22°; C10-C11-O12-C13 170°; C11-O12-C13-C14 173°; O12 on C13 axial; C16 on C15 equatorial; S18 on C19 equatorial,7.25
4,H22-O1-B2-O3 1°; O1-B2-O3-H23 0°; O1-B2-C4-N5 174°; C10-C11-O12-C13 159°; C11-O12-C13-C14 163°; O12 on C13 axial; C16 on C15 equatorial; S18 on C19 equatorial; hydrogen bond N5-H···O12 2.15 Å,8.52